Electron affinities of radicals (computed, isolated molecules, 298.15 K, ±0.02 eV):

{"radical": "[C]#CCNC(=O)NCOC(C)=O", "anion": "[C-]#CCNC(=O)NCOC(C)=O", "electron_affinity_ev": 3.648}
{"radical": "C#CC[N]C(=O)NCOC(C)=O", "anion": "C#CC[N-]C(=O)NCOC(C)=O", "electron_affinity_ev": 2.968}
{"radical": "C#CCNC(=O)[N]COC(C)=O", "anion": "C#CCNC(=O)[N-]COC(C)=O", "electron_affinity_ev": 3.008}
{"radical": "C#CCNC(=O)NCOC([CH2])=O", "anion": "C#CCNC(=O)NCOC([CH2-])=O", "electron_affinity_ev": 2.488}